Calculated positions (Å), relaxed molecules. Atoms in the order of the SMILES, hydrogens last

atom x y z
C1 0.368 4.952 -1.641
C2 0.985 3.897 -0.732
C3 1.001 4.378 0.714
C4 0.225 2.586 -0.862
C5 0.911 1.390 -0.244
O6 2.055 1.428 0.163
C7 0.104 0.139 -0.188
C8 0.633 -0.986 0.312
C9 -0.027 -2.285 0.434
C10 -1.380 -2.482 0.129
C11 -1.961 -3.731 0.251
C12 -1.176 -4.791 0.683
N13 -1.787 -6.120 0.809
O14 -1.069 -7.042 1.167
O15 -2.977 -6.222 0.547
C16 0.164 -4.638 0.998
C17 0.729 -3.377 0.873
H18 0.379 4.636 -2.685
H19 0.912 5.894 -1.569
H20 -0.669 5.146 -1.359
H21 2.015 3.716 -1.045
H22 -0.018 4.566 1.061
H23 1.559 5.311 0.803
H24 1.461 3.644 1.371
H25 -0.775 2.674 -0.424
H26 0.062 2.334 -1.916
H27 -0.908 0.182 -0.570
H28 1.660 -0.929 0.657
H29 -1.988 -1.651 -0.200
H30 -3.002 -3.898 0.024
H31 0.737 -5.489 1.330
H32 1.772 -3.234 1.114

Bonds of each atom but hydrogen, with their lengths:
C1: C2 1.523, H18 1.091, H19 1.090, H20 1.092
C2: C1 1.523, C3 1.524, C4 1.521, H21 1.092
C3: C2 1.524, H22 1.093, H23 1.091, H24 1.087
C4: C2 1.521, C5 1.511, H25 1.095, H26 1.096
C5: C4 1.511, O6 1.215, C7 1.490
O6: C5 1.215
C7: C5 1.490, C8 1.340, H27 1.083
C8: C7 1.340, C9 1.462, H28 1.085
C9: C8 1.462, C10 1.401, C17 1.399
C10: C9 1.401, C11 1.383, H29 1.081
C11: C10 1.383, C12 1.388, H30 1.078
C12: C11 1.388, N13 1.468, C16 1.385
N13: C12 1.468, O14 1.222, O15 1.223
O14: N13 1.222
O15: N13 1.223
C16: C12 1.385, C17 1.387, H31 1.078
C17: C9 1.399, C16 1.387, H32 1.080

Double bonds: C5=O6, C7=C8, N13=O14
Aromatic bonds: C9:C10, C9:C17, C10:C11, C11:C12, C12:C16, C16:C17

SMILES: CC(C)CC(=O)/C=C/c1ccc([N+](=O)[O-])cc1


atom x y z
C1 -0.724 3.384 0.881
C2 -1.236 2.339 -0.089
C3 -0.837 0.934 0.278
O4 -0.184 0.704 1.283
C5 -1.301 -0.122 -0.656
C6 -0.850 -1.379 -0.765
C7 0.244 -2.065 0.018
O8 0.191 -1.929 1.374
O9 1.471 -1.516 -0.544
C10 2.524 -2.346 -0.572
F11 3.548 -1.695 -1.099
F12 2.881 -2.791 0.630
F13 2.292 -3.430 -1.328
H14 0.362 3.356 0.941
H15 -1.029 4.379 0.563
H16 -1.111 3.205 1.881
H17 -0.879 2.522 -1.107
H18 -2.327 2.355 -0.158
H19 -2.065 0.194 -1.355
H20 -1.292 -1.993 -1.541
H21 0.228 -3.131 -0.199
H22 0.098 -0.976 1.564

Bonds of each atom but hydrogen, with their lengths:
C1: C2 1.515, H14 1.088, H15 1.088, H16 1.087
C2: C1 1.515, C3 1.506, H17 1.094, H18 1.093
C3: C2 1.506, O4 1.220, C5 1.484
O4: C3 1.220
C5: C3 1.484, C6 1.340, H19 1.083
C6: C5 1.340, C7 1.510, H20 1.084
C7: C6 1.510, O8 1.364, O9 1.457, H21 1.088
O8: C7 1.364, H22 0.976
O9: C7 1.457, C10 1.341
C10: O9 1.341, F11 1.323, F12 1.331, F13 1.342
F11: C10 1.323
F12: C10 1.331
F13: C10 1.342

Double bonds: C3=O4, C5=C6

SMILES: CCC(=O)/C=C\[C@H](O)OC(F)(F)F